# Reaction enthalpies from bond strengths (computed, gas phase, 298.15 K, bond dissociation enthalpies in kJ/mol, ±2 kJ/mol)

NCCC(N)CO + chloromethane (CCl) -> methanol (CO) + NCCC(N)CCl; broken O-C in NCCC(N)CO 406.2, C-Cl in chloromethane (CCl) 349.7; formed O-C in methanol (CO) 384.1, C-Cl in NCCC(N)CCl 361.7; ΔH 755.9 - 745.8 = 10.1 kJ/mol

CC(=O)N=Cc1ccc(C#N)cc1 + chloromethane (CCl) -> Cc1ccc(C#N)cc1 + CC(=O)N=CCl; broken C-C in CC(=O)N=Cc1ccc(C#N)cc1 449.4, C-Cl in chloromethane (CCl) 349.7; formed C-C in Cc1ccc(C#N)cc1 435.8, C-Cl in CC(=O)N=CCl 361.4; ΔH 799.1 - 797.2 = 1.9 kJ/mol

COc1ccc(CNOC(C)=O)cc1 + hydrogen fluoride (F) -> CC(=O)ONCc1ccc(F)cc1 + methanol (CO); broken C-O in COc1ccc(CNOC(C)=O)cc1 427.2, F-H in hydrogen fluoride (F) 570.3; formed C-F in CC(=O)ONCc1ccc(F)cc1 529.6, O-H in methanol (CO) 438.1; ΔH 997.5 - 967.7 = 29.8 kJ/mol

CC(C)CC(O)CCN + water (O) -> 2-propanol (CC(C)O) + CC(O)CCN; broken C-C in CC(C)CC(O)CCN 363.7, O-H in water (O) 496.4; formed C-O in 2-propanol (CC(C)O) 398.9, C-H in CC(O)CCN 429.2; ΔH 860.1 - 828.1 = 32.0 kJ/mol